Acidities (computed, isolated molecules, 298.15 K, ±1.8 kJ/mol)

CS(=O)(=O)CC(=O)O

| ion formed | atom | deprotonation enthalpy (kJ/mol) |
| --- | --- | --- |
| CS(=O)(=O)CC(=O)[O-] | O | 1371 |
| CS(=O)(=O)[CH-]C(=O)O | C | 1401 |
| [CH2-]S(=O)(=O)CC(=O)O | C | 1462 |

CS(=O)CC(=O)O

| ion formed | atom | deprotonation enthalpy (kJ/mol) |
| --- | --- | --- |
| CS(=O)CC(=O)[O-] | O | 1390 |
| CS(=O)[CH-]C(=O)O | C | 1446 |
| [CH2-]S(=O)CC(=O)O | C | 1483 |

C[Si](C)(C)CC(=O)O

| ion formed | atom | deprotonation enthalpy (kJ/mol) |
| --- | --- | --- |
| C[Si](C)(C)CC(=O)[O-] | O | 1441 |
| C[Si](C)(C)[CH-]C(=O)O | C | 1499 |

N#CCC(=O)O

| ion formed | atom | deprotonation enthalpy (kJ/mol) |
| --- | --- | --- |
| N#CCC(=O)[O-] | O | 1379 |
| N#C[CH-]C(=O)O | C | 1409 |

N#Cc1ccc(CC(=O)O)cc1

| ion formed | atom | deprotonation enthalpy (kJ/mol) |
| --- | --- | --- |
| N#Cc1ccc(CC(=O)[O-])cc1 | O | 1391 |
| N#Cc1ccc([CH-]C(=O)O)cc1 | C | 1403 |

NCC(=O)O (glycine)

| ion formed | atom | deprotonation enthalpy (kJ/mol) |
| --- | --- | --- |
| NCC(=O)[O-] | O | 1432 |
| N[CH-]C(=O)O | C | 1547 |

O=C(O)CBr

| ion formed | atom | deprotonation enthalpy (kJ/mol) |
| --- | --- | --- |
| O=C([O-])CBr | O | 1398 |
| O=C(O)[CH-]Br | C | 1496 |

O=C(O)CCl

| ion formed | atom | deprotonation enthalpy (kJ/mol) |
| --- | --- | --- |
| O=C([O-])CCl | O | 1402 |
| O=C(O)[CH-]Cl | C | 1501 |